Reaction enthalpies from bond strengths (calculated, gas phase, 298.15 K, bond dissociation enthalpies in kJ/mol, ±2 kJ/mol)

CCCC(N)CC(=O)O + Br (hydrogen bromide) → O=C(O)CBr + CCCCN; broken C-C in CCCC(N)CC(=O)O 338.1, Br-H in Br (hydrogen bromide) 364.7; formed C-Br in O=C(O)CBr 259.6, C-H in CCCCN 385.1; ΔH 702.8 - 644.7 = 58.1 kJ/mol

CCCC(N)CC(C)C + [H][H] (hydrogen) → CC(C)C (isobutane) + CCCCN; broken C-C in CCCC(N)CC(C)C 344.3, H-H in [H][H] (hydrogen) 435.4; formed C-H in CC(C)C (isobutane) 425.8, C-H in CCCCN 385.1; ΔH 779.7 - 810.9 = -31.2 kJ/mol

CCCC(N)CC(N)=O + O (water) → CCCC(N)CO + NC=O (formamide); broken C-C in CCCC(N)CC(N)=O 378.1, O-H in O (water) 496.4; formed C-O in CCCC(N)CO 406.1, C-H in NC=O (formamide) 392.6; ΔH 874.5 - 798.7 = 75.8 kJ/mol